Deprotonation enthalpy by substituent, computed (gas phase, 298.15 K, ±0.6 kcal/mol):

substituent: molecule, product, deprotonation enthalpy (kcal/mol)
nitro: NCN1CCC([N+](=O)[O-])CC1=O, NCN1CCC([N+](=O)[O-])[CH-]C1=O, 354.2
carbamoyl: NCN1CCC(C(N)=O)CC1=O, NCN1CCC(C(N)=O)[CH-]C1=O, 359.5
formyl: NCN1CCC(C=O)CC1=O, NCN1CCC(C=O)[CH-]C1=O, 361.1
hydroxy: NCN1CCC(O)CC1=O, NCN1CCC(O)[CH-]C1=O, 361.2
acetoxy: CC(=O)OC1CCN(CN)C(=O)C1, CC(=O)OC1[CH-]C(=O)N(CN)CC1, 361.4
acetamido: CC(=O)NC1CCN(CN)C(=O)C1, CC(=O)NC1[CH-]C(=O)N(CN)CC1, 361.7
trifluoromethyl: NCN1CCC(C(F)(F)F)CC1=O, NCN1CCC(C(F)(F)F)[CH-]C1=O, 361.7
acetyl: CC(=O)C1CCN(CN)C(=O)C1, CC(=O)C1[CH-]C(=O)N(CN)CC1, 363.3
methoxy: COC1CCN(CN)C(=O)C1, COC1[CH-]C(=O)N(CN)CC1, 363.5
carboxy: NCN1CCC(C(=O)O)CC1=O, NCN1CCC(C(=O)O)[CH-]C1=O, 364.2
methylthio: CSC1CCN(CN)C(=O)C1, CSC1[CH-]C(=O)N(CN)CC1, 364.7
methoxycarbonyl: COC(=O)C1CCN(CN)C(=O)C1, COC(=O)C1[CH-]C(=O)N(CN)CC1, 365.9
phenyl: NCN1CCC(c2ccccc2)CC1=O, NCN1CCC(c2ccccc2)[CH-]C1=O, 366.5
dimethylamino: CN(C)C1CCN(CN)C(=O)C1, CN(C)C1[CH-]C(=O)N(CN)CC1, 367.4
benzyl: NCN1CCC(Cc2ccccc2)CC1=O, NCN1CCC(Cc2ccccc2)[CH-]C1=O, 368.1
tert-butyl: CC(C)(C)C1CCN(CN)C(=O)C1, CC(C)(C)C1[CH-]C(=O)N(CN)CC1, 369.1
aminomethyl: NCC1CCN(CN)C(=O)C1, NCC1[CH-]C(=O)N(CN)CC1, 370.0
isopropyl: CC(C)C1CCN(CN)C(=O)C1, CC(C)C1[CH-]C(=O)N(CN)CC1, 370.2
ethyl: CCC1CCN(CN)C(=O)C1, CCC1[CH-]C(=O)N(CN)CC1, 370.6
vinyl: C=CC1CCN(CN)C(=O)C1, C=CC1[CH-]C(=O)N(CN)CC1, 372.3